## Bond strengths, computed (isolated molecules, 298.15 K, some bonds left out, machine-learned potential, ±0.4 kcal/mol)

### CCNCN(C)C

bond,radicals formed,bond dissociation enthalpy (kcal/mol)
C-H,[CH2]CNCN(C)C + [H],101.5
N-H,CC[N]CN(C)C + [H],94.4
C-H,[CH2]N(C)CNCC + [H],92.1
C-H,C[CH]NCN(C)C + [H],91.9
C-H,CCN[CH]N(C)C + [H],91.7
C-N,[CH2]C + CN(C)C[NH],82.5
C-C,[CH3] + [CH2]NCN(C)C,82.3
C-N,CCNC[N]C + [CH3],78.1
C-N,CC[NH] + [CH2]N(C)C,76.7
C-N,[CH2]NCC + C[N]C,74.3

### CCNCNC(C)=O

bond,radicals formed,bond dissociation enthalpy (kcal/mol)
N-H,CCNC[N]C(C)=O + [H],106.6
C-H,[CH2]CNCNC(C)=O + [H],100.4
C-H,[CH2]C(=O)NCNCC + [H],98.3
C-N,CCNC[NH] + C[C]=O,95.6
N-H,CC[N]CNC(C)=O + [H],94.8
C-H,CCN[CH]NC(C)=O + [H],92.5
C-H,C[CH]NCNC(C)=O + [H],91.9
C-N,[CH2]NCC + CC([NH])=O,90.2
C-C,CCNCN[C]=O + [CH3],87.9
C-N,[CH2]C + CC(=O)NC[NH],82.8
C-N,CC[NH] + [CH2]NC(C)=O,78.4

### CCNCOC

bond,radicals formed,bond dissociation enthalpy (kcal/mol)
C-H,[CH2]CNCOC + [H],101.5
N-H,CC[N]COC + [H],96.3
C-H,[CH2]OCNCC + [H],95.4
C-H,CCN[CH]OC + [H],94.2
C-H,C[CH]NCOC + [H],92.5
C-N,[CH2]C + COC[NH],84.0
C-N,CC[NH] + [CH2]OC,83.9
C-C,[CH3] + [CH2]NCOC,83.8
C-O,CCNC[O] + [CH3],83.0
C-O,[CH2]NCC + C[O],82.5